# Computed acidities (gas phase, 298.15 K, ±2 kJ/mol)

## C#CC1(C)CCCCN1

ion formed         atom  deprotonation enthalpy (kJ/mol)
[C-]#CC1(C)CCCCN1  C     1554
C#CC1(C)CCCC[N-]1  N     1595

## C#CC1(CC)CCCN1

ion formed         atom  deprotonation enthalpy (kJ/mol)
[C-]#CC1(CC)CCCN1  C     1569
C#CC1(CC)CCC[N-]1  N     1602

## C#CC1(Cl)CNOC1

ion formed         atom  deprotonation enthalpy (kJ/mol)
[C-]#CC1(Cl)CNOC1  C     1514
C#CC1(Cl)C[N-]OC1  N     1550

## C#CC1(F)CC1CO

ion formed        atom  deprotonation enthalpy (kJ/mol)
[C-]#CC1(F)CC1CO  C     1515
C#CC1(F)CC1C[O-]  O     1549